# Conformers (calculated, isolated molecules, atoms numbered as in the SMILES, hydrogens last, from a machine-learned potential, ±0.4 kJ/mol)

## CN(C)COC(=S)CC=O

| conformer | shape | energy above the lowest (kJ/mol) |
| --- | --- | --- |
| 1 | C1-N2-C4-O5 66°; N2-C4-O5-C6 -179°; C4-O5-C6-S7 0°; O5-C6-C8-C9 -103°; C6-C8-C9-O10 131° | 0.00 |
| 2 | C1-N2-C4-O5 -66°; N2-C4-O5-C6 -172°; C4-O5-C6-S7 -5°; O5-C6-C8-C9 -73°; C6-C8-C9-O10 2° | 0.89 |
| 3 | C1-N2-C4-O5 -67°; N2-C4-O5-C6 -180°; C4-O5-C6-S7 -1°; O5-C6-C8-C9 -66°; C6-C8-C9-O10 -139° | 1.92 |
| 4 | C1-N2-C4-O5 -165°; N2-C4-O5-C6 -175°; C4-O5-C6-S7 -5°; O5-C6-C8-C9 -74°; C6-C8-C9-O10 3° | 13.71 |

## CN(C)COC(=S)CCCO

| conformer | shape | energy above the lowest (kJ/mol) |
| --- | --- | --- |
| 1 | C1-N2-C4-O5 65°; N2-C4-O5-C6 -174°; C4-O5-C6-S7 -5°; O5-C6-C8-C9 -64°; C6-C8-C9-C10 -67° | 0.00 |
| 2 | C1-N2-C4-O5 -63°; N2-C4-O5-C6 172°; C4-O5-C6-S7 9°; O5-C6-C8-C9 63°; C6-C8-C9-C10 58° | 5.19 |
| 3 | C1-N2-C4-O5 66°; N2-C4-O5-C6 -179°; C4-O5-C6-S7 0°; O5-C6-C8-C9 -77°; C6-C8-C9-C10 176° | 5.70 |
| 4 | C1-N2-C4-O5 -86°; N2-C4-O5-C6 -83°; C4-O5-C6-S7 -10°; O5-C6-C8-C9 -98°; C6-C8-C9-C10 56°; hydrogen bond O11-H···N2 1.99 Å | 5.71 |
| 5 | C1-N2-C4-O5 65°; N2-C4-O5-C6 -173°; C4-O5-C6-S7 -2°; O5-C6-C8-C9 -55°; C6-C8-C9-C10 -61° | 5.76 |